## Enthalpies of isomers (computed, isolated molecules, 298.15 K)

### C11H12F3NO (±0.3 kcal/mol)

isomer: ΔH relative to the lowest isomer listed (kcal/mol)
- CO/C(Cc1ccccc1)=N/CC(F)(F)F: 0.0
- CO/C(Cc1ccccc1)=N\CC(F)(F)F: 3.2

### C13H17N5 (±0.8 kcal/mol)

- CN(c1ncc2ccccc2n1)C1CNCNC1: 0.0
- C[C@H](c1cc(C(C)(C)C)ncn1)c1ccnnn1: 30.8